## Conformers, calculated (gas phase, atoms numbered as in the SMILES, hydrogens last, ±0.004 eV)

### CN(C)[C@@H]1S[C@](C=O)(S(N)(=O)=O)[C@H]1NO

conformer,shape,relative energy (eV)
1,C1-N2-C4-S5 -83°; S5-C6-C7-O8 109°; S5-C6-S9-N10 50°; C6-S9-N10-H24 -99°; C6-C13-N14-O15 83°; hydrogen bond O15-H···O8 1.90 Å,0.000
2,C1-N2-C4-S5 49°; S5-C6-C7-O8 61°; S5-C6-S9-N10 50°; C6-S9-N10-H24 -97°; C6-C13-N14-O15 -58°; hydrogen bond N14-H···O8 2.17 Å,0.012
3,C1-N2-C4-S5 -65°; S5-C6-C7-O8 103°; S5-C6-S9-N10 177°; C6-S9-N10-H24 -78°; C6-C13-N14-O15 -67°; hydrogen bond N10-H···O15 2.09 Å; hydrogen bond N14-H···O8 2.11 Å,0.062
4,C1-N2-C4-S5 71°; S5-C6-C7-O8 97°; S5-C6-S9-N10 170°; C6-S9-N10-H24 94°; C6-C13-N14-O15 180°; hydrogen bond N14-H···O8 2.20 Å,0.096
5,C1-N2-C4-S5 -78°; S5-C6-C7-O8 23°; S5-C6-S9-N10 -58°; C6-S9-N10-H24 -124°; C6-C13-N14-O15 -99°,0.104

### FC(F)CCC(Br)Br

conformer,shape,relative energy (eV)
1,F1-C2-C4-C5 59°; C2-C4-C5-C6 -180°; C4-C5-C6-Br7 -62°,0.000
2,F1-C2-C4-C5 59°; C2-C4-C5-C6 176°; C4-C5-C6-Br7 64°,0.021
3,F1-C2-C4-C5 54°; C2-C4-C5-C6 70°; C4-C5-C6-Br7 -178°,0.023
4,F1-C2-C4-C5 179°; C2-C4-C5-C6 106°; C4-C5-C6-Br7 -61°,0.075
5,F1-C2-C4-C5 -62°; C2-C4-C5-C6 -105°; C4-C5-C6-Br7 -175°,0.090

14
FC(F)CCC(Br)Br conformer 1, 0.000 eV
F -1.400 -1.905 -0.942
C -0.672 -1.823 0.206
F -1.558 -1.603 1.216
C 0.319 -0.696 0.121
C -0.364 0.641 -0.116
C 0.578 1.822 -0.213
Br 1.564 2.099 1.434
Br 1.796 1.654 -1.713
H -0.210 -2.794 0.376
H 1.013 -0.921 -0.689
H 0.887 -0.678 1.051
H -1.062 0.850 0.696
H -0.935 0.606 -1.044
H 0.044 2.747 -0.383

14
FC(F)CCC(Br)Br conformer 2, 0.021 eV
F -1.007 -2.324 -0.162
C -1.152 -1.384 0.811
F -2.355 -0.781 0.599
C -0.036 -0.377 0.733
C 0.003 0.326 -0.618
C 1.065 1.400 -0.673
Br 2.848 0.659 -0.480
Br 0.937 2.386 -2.332
H -1.205 -1.900 1.767
H 0.899 -0.900 0.925
H -0.184 0.344 1.540
H -0.956 0.808 -0.809
H 0.177 -0.392 -1.418
H 0.967 2.134 0.117

14
FC(F)CCC(Br)Br conformer 3, 0.023 eV
F -0.610 -2.225 0.486
C -0.534 -1.508 -0.669
F 0.766 -1.566 -1.077
C -0.962 -0.085 -0.433
C -0.217 0.625 0.695
C 1.240 0.935 0.413
Br 2.030 1.777 1.967
Br 1.441 2.085 -1.136
H -1.135 -2.020 -1.418
H -0.862 0.460 -1.371
H -2.023 -0.113 -0.182
H -0.249 0.014 1.598
H -0.725 1.562 0.919
H 1.840 0.060 0.208

14
FC(F)CCC(Br)Br conformer 4, 0.075 eV
F -1.241 0.212 -2.621
C -1.236 0.005 -1.278
F -2.317 0.665 -0.772
C 0.028 0.570 -0.690
C 0.104 0.414 0.831
C 1.056 -0.654 1.324
Br 0.569 -2.417 0.679
Br 2.888 -0.248 0.837
H -1.384 -1.058 -1.098
H 0.056 1.623 -0.969
H 0.875 0.084 -1.174
H -0.882 0.189 1.242
H 0.428 1.350 1.286
H 1.056 -0.734 2.403

### C=CCCCB(O)O

conformer,shape,relative energy (eV)
1,C1-C2-C3-C4 117°; C2-C3-C4-C5 -62°; C3-C4-C5-B6 77°; C4-C5-B6-O7 38°; C5-B6-O7-H18 177°,0.000
2,C1-C2-C3-C4 117°; C2-C3-C4-C5 -65°; C3-C4-C5-B6 -180°; C4-C5-B6-O7 178°; C5-B6-O7-H18 0°,0.007
3,C1-C2-C3-C4 119°; C2-C3-C4-C5 -65°; C3-C4-C5-B6 -179°; C4-C5-B6-O7 179°; C5-B6-O7-H18 -180°,0.013

19
C=CCCCB(O)O conformer 1, 0.000 eV
C 1.375 1.690 0.710
C 1.381 0.796 -0.278
C 1.532 -0.679 -0.085
C 0.298 -1.467 -0.535
C -0.956 -1.097 0.261
B -1.633 0.268 -0.137
O -1.666 0.626 -1.453
O -2.283 1.087 0.748
H 1.505 1.384 1.740
H 1.247 2.746 0.517
H 1.238 1.136 -1.299
H 2.399 -1.031 -0.649
H 1.729 -0.885 0.970
H 0.120 -1.289 -1.597
H 0.512 -2.531 -0.423
H -0.731 -1.127 1.332
H -1.718 -1.867 0.099
H -2.145 1.449 -1.578
H -2.202 0.792 1.654

19
C=CCCCB(O)O conformer 2, 0.007 eV
C 1.284 -0.837 2.543
C 0.750 -1.451 1.488
C -0.652 -1.256 1.005
C -0.713 -0.654 -0.401
C -0.163 0.768 -0.466
B -0.205 1.439 -1.888
O 0.205 2.727 -2.118
O -0.661 0.734 -2.960
H 2.308 -1.012 2.841
H 0.702 -0.146 3.140
H 1.364 -2.136 0.911
H -1.190 -0.610 1.704
H -1.166 -2.221 0.998
H -1.748 -0.660 -0.747
H -0.160 -1.292 -1.094
H 0.870 0.780 -0.103
H -0.713 1.403 0.238
H 0.517 3.168 -1.328
H -0.628 1.257 -3.764

19
C=CCCCB(O)O conformer 3, 0.013 eV
C -2.187 2.019 -0.484
C -1.749 1.230 0.496
C -1.619 -0.257 0.404
C -0.175 -0.730 0.594
C 0.768 -0.272 -0.515
B 2.263 -0.741 -0.374
O 3.157 -0.392 -1.340
O 2.732 -1.492 0.672
H -2.255 3.090 -0.360
H -2.493 1.608 -1.438
H -1.445 1.680 1.437
H -1.989 -0.597 -0.566
H -2.246 -0.720 1.170
H -0.175 -1.822 0.654
H 0.182 -0.363 1.563
H 0.756 0.819 -0.588
H 0.392 -0.618 -1.483
H 4.032 -0.736 -1.150
H 2.051 -1.707 1.309

### OC[C@@H](c1ccnc2nnncc12)C1CCCCC1

conformer,shape,relative energy (eV)
1,H20-O1-C2-C3 78°; O1-C2-C3-C4 -70°; C2-C3-C4-C5 81°; C2-C3-C14-C15 175°; C3 on C14 equatorial,0.000
2,H20-O1-C2-C3 177°; O1-C2-C3-C4 63°; C2-C3-C4-C5 25°; C2-C3-C14-C15 73°; C3 on C14 equatorial,0.030
3,H20-O1-C2-C3 -71°; O1-C2-C3-C4 176°; C2-C3-C4-C5 46°; C2-C3-C14-C15 -65°; C3 on C14 equatorial,0.041
4,H20-O1-C2-C3 -175°; O1-C2-C3-C4 152°; C2-C3-C4-C5 61°; C2-C3-C14-C15 177°; C3 on C14 equatorial,0.069
5,H20-O1-C2-C3 -65°; O1-C2-C3-C4 173°; C2-C3-C4-C5 26°; C2-C3-C14-C15 80°; C3 on C14 equatorial,0.079

### C=CCCCC(=O)OO

conformer,shape,relative energy (eV)
1,C1-C2-C3-C4 113°; C2-C3-C4-C5 -64°; C3-C4-C5-C6 -65°; C4-C5-C6-O7 -45°; C5-C6-O8-O9 179°; hydrogen bond O9-H···O7 1.83 Å,0.000
2,C1-C2-C3-C4 -118°; C2-C3-C4-C5 65°; C3-C4-C5-C6 -176°; C4-C5-C6-O7 43°; C5-C6-O8-O9 -179°; hydrogen bond O9-H···O7 1.83 Å,0.020
3,C1-C2-C3-C4 119°; C2-C3-C4-C5 -64°; C3-C4-C5-C6 -178°; C4-C5-C6-O7 48°; C5-C6-O8-O9 -179°; hydrogen bond O9-H···O7 1.83 Å,0.028
4,C1-C2-C3-C4 110°; C2-C3-C4-C5 60°; C3-C4-C5-C6 60°; C4-C5-C6-O7 60°; C5-C6-O8-O9 179°; hydrogen bond O9-H···O7 1.84 Å,0.040
5,C1-C2-C3-C4 -116°; C2-C3-C4-C5 67°; C3-C4-C5-C6 -70°; C4-C5-C6-O7 140°; C5-C6-O8-O9 -179°; hydrogen bond O9-H···O7 1.82 Å,0.056

19
C=CCCCC(=O)OO conformer 1, 0.000 eV
C 0.407 1.272 -2.091
C -0.351 1.674 -1.072
C -1.244 0.776 -0.273
C -0.772 0.621 1.176
C 0.585 -0.069 1.277
C 0.500 -1.486 0.793
O -0.357 -2.293 1.064
O 1.532 -1.790 -0.016
O 1.448 -3.160 -0.445
H 1.043 1.963 -2.625
H 0.407 0.240 -2.417
H -0.320 2.715 -0.767
H -2.258 1.180 -0.265
H -1.299 -0.206 -0.749
H -0.697 1.603 1.645
H -1.505 0.044 1.739
H 0.914 -0.114 2.315
H 1.345 0.458 0.703
H 0.620 -3.428 0.008

19
C=CCCCC(=O)OO conformer 2, 0.020 eV
C -1.463 -1.282 -2.352
C -0.315 -1.479 -1.706
C -0.200 -1.769 -0.243
C 0.587 -0.692 0.506
C -0.139 0.648 0.492
C 0.684 1.723 1.132
O 1.867 1.914 0.986
O -0.071 2.506 1.926
O 0.727 3.552 2.505
H -2.413 -1.336 -1.835
H -1.485 -1.072 -3.412
H 0.618 -1.417 -2.258
H -1.197 -1.870 0.190
H 0.309 -2.726 -0.103
H 1.572 -0.567 0.056
H 0.746 -1.007 1.538
H -1.103 0.586 0.994
H -0.326 0.961 -0.537
H 1.601 3.330 2.120

19
C=CCCCC(=O)OO conformer 3, 0.028 eV
C 1.555 -2.051 1.641
C 1.770 -0.855 1.097
C 1.670 -0.555 -0.366
C 0.611 0.501 -0.681
C -0.795 0.022 -0.332
C -1.818 1.053 -0.697
O -1.904 1.648 -1.744
O -2.679 1.265 0.316
O -3.661 2.246 -0.059
H 1.296 -2.905 1.027
H 1.639 -2.212 2.705
H 2.027 -0.019 1.741
H 1.450 -1.475 -0.913
H 2.634 -0.191 -0.727
H 0.644 0.759 -1.739
H 0.830 1.415 -0.124
H -1.034 -0.878 -0.902
H -0.884 -0.223 0.724
H -3.353 2.455 -0.966

19
C=CCCCC(=O)OO conformer 4, 0.040 eV
C -2.174 1.419 -1.566
C -1.165 0.668 -1.125
C -0.021 1.198 -0.316
C -0.038 0.731 1.143
C 0.022 -0.789 1.297
C 1.278 -1.328 0.682
O 2.412 -1.051 0.990
O 1.000 -2.180 -0.324
O 2.214 -2.664 -0.923
H -2.208 2.482 -1.366
H -2.983 0.995 -2.143
H -1.159 -0.392 -1.357
H 0.924 0.892 -0.776
H -0.041 2.288 -0.335
H -0.950 1.086 1.624
H 0.808 1.170 1.671
H -0.839 -1.270 0.839
H 0.044 -1.058 2.352
H 2.875 -2.197 -0.368

### CCOc1nc2c(C(=O)Nc3cc(Cl)ccc3Cl)cccc2s1

conformer,shape,relative energy (eV)
1,C1-C2-O3-C4 175°; C2-O3-C4-N5 -3°; C6-C7-C8-O9 -176°; C7-C8-N10-C11 -179°; C8-N10-C11-C12 21°; hydrogen bond N10-H···N5 1.96 Å,0.000
2,C1-C2-O3-C4 -79°; C2-O3-C4-N5 1°; C6-C7-C8-O9 174°; C7-C8-N10-C11 180°; C8-N10-C11-C12 -25°; hydrogen bond N10-H···N5 1.96 Å,0.011
3,C1-C2-O3-C4 86°; C2-O3-C4-N5 8°; C6-C7-C8-O9 177°; C7-C8-N10-C11 179°; C8-N10-C11-C12 -22°; hydrogen bond N10-H···N5 1.97 Å,0.014